Computed forces (±0.009 eV/Å), one bond to hydrogen stretched or pressed. Atoms in the order of the SMILES, hydrogens last

molecule   bond   relaxed length (Å)  length (Å)  force on H, away from its neighbour (eV/Å)  energy above the relaxed shape (eV)
C=C/C=N\N  C1–H7  1.08                0.99        3.97                                        0.16